# Computed bond dissociation enthalpies of COCCCCCS (gas phase, 298.15 K, machine-learned potential, ±1.9 kJ/mol)

bond: radicals formed; bond dissociation enthalpy (kJ/mol)
- C-H: COC[CH]CCCS + hydrogen atom, [H]; 418.2
- C-H: COCC[CH]CCS + hydrogen atom, [H]; 414.7
- C-H: COCCC[CH]CS + hydrogen atom, [H]; 410.0
- C-H: [CH2]OCCCCCS + hydrogen atom, [H]; 402.2
- C-H: CO[CH]CCCCS + hydrogen atom, [H]; 398.3
- C-H: COCCCC[CH]S + hydrogen atom, [H]; 393.3
- C-C: [CH2]COC + [CH2]CCS; 375.8
- C-C: [CH2]CCOC + [CH2]CS; 370.0
- S-H: COCCCCC[S] + hydrogen atom, [H]; 363.0
- C-C: [CH2]OC + [CH2]CCCS; 362.1
- C-O: methoxy radical, C[O] + [CH2]CCCCS; 360.0
- C-O: methyl radical, [CH3] + [O]CCCCCS; 350.3
- C-C: [CH2]CCCOC + [CH2]S; 348.2
- C-S: [CH2]CCCCOC + sulfanyl radical, [SH]; 313.0